Calculated enthalpies of homolysis (gas phase, 298.15 K, ±2 kJ/mol):

**OCCc1ccnc2ccccc12**

bond: radicals formed | enthalpy of homolysis (kJ/mol)
C-O: hydroxyl radical ([OH]) + [CH2]Cc1ccnc2ccccc12 | 397.2
C-C: [CH2]O + [CH2]c1ccnc2ccccc12 | 314.0
C-C: [CH2]CO + [c]1ccnc2ccccc12 | 434.2
O-H: [O]CCc1ccnc2ccccc12 + hydrogen atom ([H]) | 442.7
C-H: O[CH]Cc1ccnc2ccccc12 + hydrogen atom ([H]) | 401.6
C-H: OC[CH]c1ccnc2ccccc12 + hydrogen atom ([H]) | 376.4
C-H: OCCc1[c]cnc2ccccc12 + hydrogen atom ([H]) | 474.4
C-H: OCCc1c[c]nc2ccccc12 + hydrogen atom ([H]) | 444.2
C-H: OCCc1ccnc2[c]cccc12 + hydrogen atom ([H]) | 480.9
C-H: OCCc1ccnc2c[c]ccc12 + hydrogen atom ([H]) | 472.2
C-H: OCCc1ccnc2cc[c]cc12 + hydrogen atom ([H]) | 472.6
C-H: OCCc1ccnc2ccc[c]c12 + hydrogen atom ([H]) | 466.5

**OCCc1ccncc1CNC1CCCCC1**

C-O: hydroxyl radical ([OH]) + [CH2]Cc1ccncc1CNC1CCCCC1 | 398.5
C-C: [CH2]O + [CH2]c1ccncc1CNC1CCCCC1 | 321.6
C-C: [CH2]CO + [c]1ccncc1CNC1CCCCC1 | 440.9
C-C: OCCc1[c]cncc1 + [CH2]NC1CCCCC1 | 404.9
C-N: [CH2]c1cnccc1CCO + [NH]C1CCCCC1 | 305.1
C-N: [NH]Cc1cnccc1CCO + [CH]1CCCCC1 | 353.0
O-H: [O]CCc1ccncc1CNC1CCCCC1 + hydrogen atom ([H]) | 445.0
C-H: O[CH]Cc1ccncc1CNC1CCCCC1 + hydrogen atom ([H]) | 387.2
C-H: OC[CH]c1ccncc1CNC1CCCCC1 + hydrogen atom ([H]) | 393.7
C-H: OCCc1[c]cncc1CNC1CCCCC1 + hydrogen atom ([H]) | 471.7
C-H: OCCc1c[c]ncc1CNC1CCCCC1 + hydrogen atom ([H]) | 450.4
C-H: OCCc1ccn[c]c1CNC1CCCCC1 + hydrogen atom ([H]) | 444.3
C-H: OCCc1ccncc1[CH]NC1CCCCC1 + hydrogen atom ([H]) | 347.1
N-H: OCCc1ccncc1C[N]C1CCCCC1 + hydrogen atom ([H]) | 389.6
C-H: OCCc1ccncc1CN[C]1CCCCC1 + hydrogen atom ([H]) | 387.6
C-H: OCCc1ccncc1CNC1[CH]CCCC1 + hydrogen atom ([H]) | 416.5
C-H: OCCc1ccncc1CNC1C[CH]CCC1 + hydrogen atom ([H]) | 414.2
C-H: OCCc1ccncc1CNC1CC[CH]CC1 + hydrogen atom ([H]) | 413.6

**OCCc1ccnnn1**

C-O: hydroxyl radical ([OH]) + [CH2]Cc1ccnnn1 | 405.0
C-C: [CH2]O + [CH2]c1ccnnn1 | 330.6
C-C: [CH2]CO + [c]1ccnnn1 | 430.2
O-H: [O]CCc1ccnnn1 + hydrogen atom ([H]) | 446.8
C-H: O[CH]Cc1ccnnn1 + hydrogen atom ([H]) | 393.4
C-H: OC[CH]c1ccnnn1 + hydrogen atom ([H]) | 379.7
C-H: OCCc1[c]cnnn1 + hydrogen atom ([H]) | 466.0
C-H: OCCc1c[c]nnn1 + hydrogen atom ([H]) | 452.1

**OCCc1ccns1**

C-O: hydroxyl radical ([OH]) + [CH2]Cc1ccns1 | 399.2
C-C: [CH2]O + [CH2]c1ccns1 | 312.2
C-C: [CH2]CO + [c]1ccns1 | 454.5
O-H: [O]CCc1ccns1 + hydrogen atom ([H]) | 443.5
C-H: O[CH]Cc1ccns1 + hydrogen atom ([H]) | 400.8
C-H: OC[CH]c1ccns1 + hydrogen atom ([H]) | 370.5
C-H: OCCc1[c]cns1 + hydrogen atom ([H]) | 487.0
C-H: OCCc1c[c]ns1 + hydrogen atom ([H]) | 462.7